# Computed conformers of C=C/C(=C/N)C1CC1 (gas phase, atoms numbered as in the SMILES, hydrogens last, from a machine-learned potential, ±0.4 kJ/mol)

conformer: shape, ΔE (kJ/mol)
1: C1-C2-C3-C4 -175°; C3-C4-N5-H13 -154°; C2-C3-C6-C7 132°, 0.00
2: C1-C2-C3-C4 -34°; C3-C4-N5-H13 -157°; C2-C3-C6-C7 -113°, 13.23
3: C1-C2-C3-C4 -177°; C3-C4-N5-H13 -158°; C2-C3-C6-C7 149°, 19.25
4: C1-C2-C3-C4 -37°; C3-C4-N5-H13 153°; C2-C3-C6-C7 -145°, 29.88